Computed conformers (gas phase, atoms numbered as in the SMILES, hydrogens last, ±0.004 eV):

CC(=O)O[C@H](COC(F)(F)F)[S@](C)=O

| conformer | shape | relative energy (eV) |
| --- | --- | --- |
| 1 | C1-C2-O4-C5 -179°; C2-O4-C5-C6 -165°; O4-C5-C6-O7 164°; C5-C6-O7-C8 176°; C6-O7-C8-F9 61° | 0.000 |
| 2 | C1-C2-O4-C5 179°; C2-O4-C5-C6 -168°; O4-C5-C6-O7 71°; C5-C6-O7-C8 -177°; C6-O7-C8-F9 61° | 0.003 |
| 3 | C1-C2-O4-C5 -179°; C2-O4-C5-C6 -164°; O4-C5-C6-O7 165°; C5-C6-O7-C8 -100°; C6-O7-C8-F9 -64° | 0.020 |
| 4 | C1-C2-O4-C5 180°; C2-O4-C5-C6 -81°; O4-C5-C6-O7 -57°; C5-C6-O7-C8 176°; C6-O7-C8-F9 -62° | 0.031 |
| 5 | C1-C2-O4-C5 174°; C2-O4-C5-C6 -135°; O4-C5-C6-O7 84°; C5-C6-O7-C8 -78°; C6-O7-C8-F9 -162° | 0.058 |

CC(=O)O[C@H](COC(F)(F)F)c1ccncc1

| conformer | shape | relative energy (eV) |
| --- | --- | --- |
| 1 | C1-C2-O4-C5 -178°; C2-O4-C5-C6 -159°; O4-C5-C6-O7 68°; C5-C6-O7-C8 -171°; C6-O7-C8-F9 -58° | 0.000 |
| 2 | C1-C2-O4-C5 -180°; C2-O4-C5-C6 -80°; O4-C5-C6-O7 -62°; C5-C6-O7-C8 177°; C6-O7-C8-F9 59° | 0.021 |
| 3 | C1-C2-O4-C5 176°; C2-O4-C5-C6 -105°; O4-C5-C6-O7 59°; C5-C6-O7-C8 101°; C6-O7-C8-F9 -53° | 0.037 |
| 4 | C1-C2-O4-C5 -177°; C2-O4-C5-C6 -84°; O4-C5-C6-O7 -173°; C5-C6-O7-C8 -95°; C6-O7-C8-F9 58° | 0.059 |
| 5 | C1-C2-O4-C5 178°; C2-O4-C5-C6 -154°; O4-C5-C6-O7 76°; C5-C6-O7-C8 -80°; C6-O7-C8-F9 87° | 0.066 |

CC(=O)O[C@H](COc1ccccc1)C(C)C

| conformer | shape | relative energy (eV) |
| --- | --- | --- |
| 1 | C1-C2-O4-C5 -179°; C2-O4-C5-C6 -83°; O4-C5-C6-O7 -176°; C5-C6-O7-C8 -78°; C6-O7-C8-C9 177° | 0.000 |
| 2 | C1-C2-O4-C5 180°; C2-O4-C5-C6 -81°; O4-C5-C6-O7 -70°; C5-C6-O7-C8 179°; C6-O7-C8-C9 -179° | 0.001 |
| 3 | C1-C2-O4-C5 178°; C2-O4-C5-C6 -81°; O4-C5-C6-O7 -69°; C5-C6-O7-C8 179°; C6-O7-C8-C9 1° | 0.003 |
| 4 | C1-C2-O4-C5 -177°; C2-O4-C5-C6 -86°; O4-C5-C6-O7 -175°; C5-C6-O7-C8 179°; C6-O7-C8-C9 -177° | 0.027 |
| 5 | C1-C2-O4-C5 -178°; C2-O4-C5-C6 -83°; O4-C5-C6-O7 -180°; C5-C6-O7-C8 -77°; C6-O7-C8-C9 177° | 0.038 |